Calculated conformers (isolated molecules, atoms numbered as in the SMILES, hydrogens last, machine-learned potential, ±0.004 eV)

NC(=O)[C@@H](N)Cc1ccco1:

conformer,shape,ΔE (eV)
1,H12-N1-C2-O3 -179°; N1-C2-C4-N5 15°; C2-C4-N5-H15 85°; C2-C4-C6-C7 -67°; C4-C6-C7-C8 88°,0.000
2,H12-N1-C2-O3 -177°; N1-C2-C4-N5 13°; C2-C4-N5-H15 86°; C2-C4-C6-C7 -66°; C4-C6-C7-C8 93°,0.001
3,H12-N1-C2-O3 175°; N1-C2-C4-N5 -13°; C2-C4-N5-H15 -82°; C2-C4-C6-C7 169°; C4-C6-C7-C8 -103°,0.020
4,H12-N1-C2-O3 -176°; N1-C2-C4-N5 16°; C2-C4-N5-H15 -163°; C2-C4-C6-C7 177°; C4-C6-C7-C8 121°,0.026
5,H12-N1-C2-O3 -3°; N1-C2-C4-N5 6°; C2-C4-N5-H15 -149°; C2-C4-C6-C7 -76°; C4-C6-C7-C8 -109°,0.058

C[S@@](=O)C(=O)CC(=O)c1ccc(C#N)cc1:

conformer,shape,ΔE (eV)
1,C1-S2-C4-O5 64°; S2-C4-C6-C7 66°; C4-C6-C7-O8 39°; C6-C7-C9-C10 33°,0.000
2,C1-S2-C4-O5 62°; S2-C4-C6-C7 67°; C4-C6-C7-O8 31°; C6-C7-C9-C10 172°,0.006
3,C1-S2-C4-O5 48°; S2-C4-C6-C7 134°; C4-C6-C7-O8 113°; C6-C7-C9-C10 -12°,0.043